Calculated heats of reaction (isolated molecules, 298.15 K, machine-learned potential, ±0.6 kcal/mol):

{"reaction": "C#Cc1cc(Cc2ccccc2)no1 + hydrogen, [H][H] = C=Cc1cc(Cc2ccccc2)no1", "type": "hydrogenation of the C#C bond to C=C", "reaction_enthalpy_kcal_per_mol": -44.9, "delta_g_kcal_per_mol": -36.0}
{"reaction": "C#Cc1cc(Cc2ccccc2)no1 + methane, C = C#Cc1cc(C)no1 + toluene, Cc1ccccc1", "type": "exchange of groups with methane", "reaction_enthalpy_kcal_per_mol": 2.3, "delta_g_kcal_per_mol": -0.9}
{"reaction": "C#Cc1cc(Cc2ccccc2)no1 + methane, C = acetylene, C#C + Cc1cc(Cc2ccccc2)no1", "type": "exchange of groups with methane", "reaction_enthalpy_kcal_per_mol": 3.1, "delta_g_kcal_per_mol": 2.7}
{"reaction": "C#Cc1cc(Cc2ccccc2)no1 + chlorine, ClCl = C#Cc1cc(Cc2ccccc2Cl)no1 + hydrogen chloride, Cl", "type": "chlorination of the aromatic ring", "reaction_enthalpy_kcal_per_mol": -29.8, "delta_g_kcal_per_mol": -28.9}
{"reaction": "C#Cc1cc(Cc2ccccc2)on1 + hydrogen, [H][H] = C=Cc1cc(Cc2ccccc2)on1", "type": "hydrogenation of the C#C bond to C=C", "reaction_enthalpy_kcal_per_mol": -44.7, "delta_g_kcal_per_mol": -35.7}
{"reaction": "C#Cc1cc(Cc2ccccc2)on1 + chlorine, ClCl = C#Cc1cc(C(Cl)c2ccccc2)on1 + hydrogen chloride, Cl", "type": "chlorination of a saturated carbon", "reaction_enthalpy_kcal_per_mol": -25.3, "delta_g_kcal_per_mol": -24.6}
{"reaction": "C#Cc1cc(Cc2ccccc2)on1 + nitric acid, O[N+](=O)[O-] = C#Cc1cc(Cc2cccc([N+](=O)[O-])c2)on1 + water, O", "type": "nitration of the aromatic ring with nitric acid", "reaction_enthalpy_kcal_per_mol": -29.6, "delta_g_kcal_per_mol": -27.9}
{"reaction": "C#Cc1cc(Cc2ccccc2)on1 + methane, C = C#Cc1cc(C)on1 + toluene, Cc1ccccc1", "type": "exchange of groups with methane", "reaction_enthalpy_kcal_per_mol": 2.2, "delta_g_kcal_per_mol": -1.0}
{"reaction": "C#Cc1cc(Cl)no1 + hydrogen, [H][H] = C=Cc1cc(Cl)no1", "type": "hydrogenation of the C#C bond to C=C", "reaction_enthalpy_kcal_per_mol": -45.5, "delta_g_kcal_per_mol": -36.6}
{"reaction": "C#Cc1cc(Cl)no1 + methane, C = acetylene, C#C + Cc1cc(Cl)no1", "type": "exchange of groups with methane", "reaction_enthalpy_kcal_per_mol": 2.3, "delta_g_kcal_per_mol": 1.9}
{"reaction": "C#Cc1cc(Cl)no1 + nitric acid, O[N+](=O)[O-] = C#Cc1onc(Cl)c1[N+](=O)[O-] + water, O", "type": "nitration of the aromatic ring with nitric acid", "reaction_enthalpy_kcal_per_mol": -18.7, "delta_g_kcal_per_mol": -17.4}
{"reaction": "C#Cc1cc(Cl)no1 + chlorine, ClCl = C#Cc1onc(Cl)c1Cl + hydrogen chloride, Cl", "type": "chlorination of the aromatic ring", "reaction_enthalpy_kcal_per_mol": -23.8, "delta_g_kcal_per_mol": -23.4}
{"reaction": "C#Cc1cc(F)no1 + methane, C = acetylene, C#C + Cc1cc(F)no1", "type": "exchange of groups with methane", "reaction_enthalpy_kcal_per_mol": 2.2, "delta_g_kcal_per_mol": 1.8}
{"reaction": "C#Cc1cc(F)no1 + chlorine, ClCl = C#Cc1onc(F)c1Cl + hydrogen chloride, Cl", "type": "chlorination of the aromatic ring", "reaction_enthalpy_kcal_per_mol": -22.9, "delta_g_kcal_per_mol": -22.5}
{"reaction": "C#Cc1cc(F)no1 + hydrogen, [H][H] = C=Cc1cc(F)no1", "type": "hydrogenation of the C#C bond to C=C", "reaction_enthalpy_kcal_per_mol": -45.5, "delta_g_kcal_per_mol": -36.7}
{"reaction": "C#Cc1cc(F)no1 + nitric acid, O[N+](=O)[O-] = C#Cc1onc(F)c1[N+](=O)[O-] + water, O", "type": "nitration of the aromatic ring with nitric acid", "reaction_enthalpy_kcal_per_mol": -18.2, "delta_g_kcal_per_mol": -17.0}
{"reaction": "C#Cc1cc(F)on1 + chlorine, ClCl = C#Cc1noc(F)c1Cl + hydrogen chloride, Cl", "type": "chlorination of the aromatic ring", "reaction_enthalpy_kcal_per_mol": -22.3, "delta_g_kcal_per_mol": -21.9}
{"reaction": "C#Cc1cc(F)on1 + nitric acid, O[N+](=O)[O-] = C#Cc1noc(F)c1[N+](=O)[O-] + water, O", "type": "nitration of the aromatic ring with nitric acid", "reaction_enthalpy_kcal_per_mol": -18.6, "delta_g_kcal_per_mol": -17.5}
{"reaction": "C#Cc1cc(F)on1 + hydrogen, [H][H] = C=Cc1cc(F)on1", "type": "hydrogenation of the C#C bond to C=C", "reaction_enthalpy_kcal_per_mol": -45.4, "delta_g_kcal_per_mol": -36.5}
{"reaction": "C#Cc1cc(F)on1 + methane, C = acetylene, C#C + Cc1cc(F)on1", "type": "exchange of groups with methane", "reaction_enthalpy_kcal_per_mol": 2.3, "delta_g_kcal_per_mol": 2.0}
{"reaction": "C#Cc1cc(N(C)C)no1 + chlorine, ClCl = C#Cc1onc(N(C)C)c1Cl + hydrogen chloride, Cl", "type": "chlorination of the aromatic ring", "reaction_enthalpy_kcal_per_mol": -23.9, "delta_g_kcal_per_mol": -23.1}
{"reaction": "C#Cc1cc(N(C)C)no1 + hydrogen, [H][H] = C=Cc1cc(N(C)C)no1", "type": "hydrogenation of the C#C bond to C=C", "reaction_enthalpy_kcal_per_mol": -44.9, "delta_g_kcal_per_mol": -35.9}
{"reaction": "C#Cc1cc(N(C)C)no1 + methane, C = acetylene, C#C + Cc1cc(N(C)C)no1", "type": "exchange of groups with methane", "reaction_enthalpy_kcal_per_mol": 3.3, "delta_g_kcal_per_mol": 3.0}
{"reaction": "C#Cc1cc(N(C)C)on1 + hydrogen, [H][H] = C=Cc1cc(N(C)C)on1", "type": "hydrogenation of the C#C bond to C=C", "reaction_enthalpy_kcal_per_mol": -44.6, "delta_g_kcal_per_mol": -35.6}
{"reaction": "C#Cc1cc(N(C)C)on1 + chlorine, ClCl = C#Cc1cc(N(C)CCl)on1 + hydrogen chloride, Cl", "type": "chlorination of a saturated carbon", "reaction_enthalpy_kcal_per_mol": -31.2, "delta_g_kcal_per_mol": -30.4}
{"reaction": "C#Cc1cc(N(C)C)on1 + nitric acid, O[N+](=O)[O-] = C#Cc1noc(N(C)C)c1[N+](=O)[O-] + water, O", "type": "nitration of the aromatic ring with nitric acid", "reaction_enthalpy_kcal_per_mol": -22.8, "delta_g_kcal_per_mol": -21.4}
{"reaction": "C#Cc1cc(N(C)C)on1 + methane, C = acetylene, C#C + Cc1cc(N(C)C)on1", "type": "exchange of groups with methane", "reaction_enthalpy_kcal_per_mol": 3.5, "delta_g_kcal_per_mol": 3.3}
{"reaction": "C#Cc1cc(N)no1 + nitric acid, O[N+](=O)[O-] = C#Cc1onc(N)c1[N+](=O)[O-] + water, O", "type": "nitration of the aromatic ring with nitric acid", "reaction_enthalpy_kcal_per_mol": -25.7, "delta_g_kcal_per_mol": -24.2}
{"reaction": "C#Cc1cc(N)no1 + hydrogen, [H][H] = C=Cc1cc(N)no1", "type": "hydrogenation of the C#C bond to C=C", "reaction_enthalpy_kcal_per_mol": -45.0, "delta_g_kcal_per_mol": -36.1}
{"reaction": "C#Cc1cc(N)no1 + chlorine, ClCl = C#Cc1onc(N)c1Cl + hydrogen chloride, Cl", "type": "chlorination of the aromatic ring", "reaction_enthalpy_kcal_per_mol": -25.6, "delta_g_kcal_per_mol": -25.2}
{"reaction": "C#Cc1cc(N)no1 + methane, C = acetylene, C#C + Cc1cc(N)no1", "type": "exchange of groups with methane", "reaction_enthalpy_kcal_per_mol": 3.1, "delta_g_kcal_per_mol": 2.8}